Bond lengths and angles, calculated (isolated molecules, atoms numbered as in the SMILES, hydrogens last):

C[C@H](c1ccc2ccsc2c1)c1cn(CNc2nnns2)cn1:

bond	length (Å)
C1-C2	1.530
C2-C3	1.516
C3:C4	1.411
C4:C5	1.379
C5:C6	1.404
C6:C7	1.435
C7:C8	1.356
C8:S9	1.728
S9:C10	1.732
C10:C11	1.398
C2-C12	1.499
C12:C13	1.367
C13:N14	1.381
N14-C15	1.441
C15-N16	1.450
N16-C17	1.362
C17:N18	1.316
N18:N19	1.352
N19:N20	1.269
N20:S21	1.703
N14:C22	1.362
C22:N23	1.311
C11:C3	1.384
N23:C12	1.380
C10:C6	1.405
S21:C17	1.709
C1-H24	1.089
C1-H25	1.088
C1-H26	1.089
C2-H27	1.093
C4-H28	1.082
C5-H29	1.082
C7-H30	1.079
C8-H31	1.077
C11-H32	1.083
C13-H33	1.076
C15-H34	1.086
C15-H35	1.085
N16-H36	1.006
C22-H37	1.077

angle	value (degrees)
C1-C2-C3	110.9
C1-C2-C12	111.1
C3-C2-C12	111.6
C2-C3-C4	120.3
C2-C3-C11	120.0
C4-C3-C11	119.6
C3-C4-C5	121.2
C4-C5-C6	119.8
C5-C6-C7	129.6
C5-C6-C10	118.6
C7-C6-C10	111.8
C6-C7-C8	112.4
C7-C8-S9	113.1
C8-S9-C10	91.3

C[C@H](c1ccc2cn[nH]c2c1)N1CC[C@H]2CCCS[C@H]2C1:

bond	length (Å)
C1-C2	1.528
C2-C3	1.514
C3:C4	1.418
C4:C5	1.377
C5:C6	1.406
C6:C7	1.424
C7:N8	1.319
N8:N9	1.354
N9:C10	1.360
C10:C11	1.402
C2-N12	1.464
N12-C13	1.458
C13-C14	1.522
C14-C15	1.523
C15-C16	1.529
C16-C17	1.526
C17-C18	1.521
C18-S19	1.807
S19-C20	1.818
C20-C21	1.520
C11:C3	1.380
C21-N12	1.457
C10:C6	1.405
C20-C15	1.528
C1-H22	1.090
C1-H23	1.089
C1-H24	1.088
C2-H25	1.105
C4-H26	1.081
C5-H27	1.081
C7-H28	1.076
N9-H29	1.001
C11-H30	1.083
C13-H31	1.107
C13-H32	1.087
C14-H33	1.092
C14-H34	1.090
C15-H35	1.098
C16-H36	1.095
C16-H37	1.092
C17-H38	1.093
C17-H39	1.091
C18-H40	1.089
C18-H41	1.093
C20-H42	1.094
C21-H43	1.089
C21-H44	1.106

angle	value (degrees)
C1-C2-C3	108.9
C1-C2-N12	112.1
C3-C2-N12	110.1
C2-C3-C4	119.2
C2-C3-C11	120.0
C4-C3-C11	120.8
C3-C4-C5	121.5
C4-C5-C6	118.5
C5-C6-C7	136.3
C5-C6-C10	119.3
C7-C6-C10	104.3
C6-C7-N8	111.4
C7-N8-N9	105.8
N8-N9-C10	112.5

C[C@H](c1ccc2cn[nH]c2c1)N1CC[C@H]2CCCS[C@@H]2C1:

bond	length (Å)
C1-C2	1.527
C2-C3	1.514
C3:C4	1.418
C4:C5	1.376
C5:C6	1.406
C6:C7	1.423
C7:N8	1.319
N8:N9	1.354
N9:C10	1.360
C10:C11	1.402
C2-N12	1.467
N12-C13	1.459
C13-C14	1.519
C14-C15	1.525
C15-C16	1.532
C16-C17	1.534
C17-C18	1.519
C18-S19	1.814
S19-C20	1.825
C20-C21	1.522
C11:C3	1.380
C21-N12	1.460
C10:C6	1.405
C20-C15	1.522
C1-H22	1.090
C1-H23	1.088
C1-H24	1.088
C2-H25	1.104
C4-H26	1.081
C5-H27	1.081
C7-H28	1.076
N9-H29	1.001
C11-H30	1.082
C13-H31	1.105
C13-H32	1.087
C14-H33	1.093
C14-H34	1.093
C15-H35	1.096
C16-H36	1.093
C16-H37	1.092
C17-H38	1.091
C17-H39	1.091
C18-H40	1.089
C18-H41	1.090
C20-H42	1.093
C21-H43	1.104
C21-H44	1.090

angle	value (degrees)
C1-C2-C3	109.0
C1-C2-N12	112.2
C3-C2-N12	109.9
C2-C3-C4	119.0
C2-C3-C11	120.3
C4-C3-C11	120.7
C3-C4-C5	121.7
C4-C5-C6	118.5
C5-C6-C7	136.3
C5-C6-C10	119.3
C7-C6-C10	104.4
C6-C7-N8	111.4
C7-N8-N9	105.8
N8-N9-C10	112.5

C[C@H](c1ccc2ncncc2c1)C1CC1:

bond	length (Å)
C1-C2	1.528
C2-C3	1.509
C3:C4	1.422
C4:C5	1.369
C5:C6	1.414
C6:N7	1.362
N7:C8	1.310
C8:N9	1.361
N9:C10	1.312
C10:C11	1.413
C11:C12	1.415
C2-C13	1.512
C13-C14	1.501
C14-C15	1.507
C12:C3	1.372
C15-C13	1.498
C11:C6	1.409
C1-H16	1.090
C1-H17	1.090
C1-H18	1.089
C2-H19	1.094
C4-H20	1.082
C5-H21	1.080
C8-H22	1.082
C10-H23	1.085
C12-H24	1.084
C13-H25	1.083
C14-H26	1.079
C14-H27	1.081
C15-H28	1.081
C15-H29	1.079

angle	value (degrees)
C1-C2-C3	111.9
C1-C2-C13	111.0
C3-C2-C13	111.0
C2-C3-C4	120.0
C2-C3-C12	121.4
C4-C3-C12	118.6
C3-C4-C5	122.0
C4-C5-C6	119.7
C5-C6-N7	119.9
C5-C6-C11	118.9
N7-C6-C11	121.3
C6-N7-C8	116.3
N7-C8-N9	127.7
C8-N9-C10	115.8